**Bond dissociation enthalpy by substituent (calculated, gas phase, 298.15 K, machine-learned potential, ±0.5 kcal/mol)**

substituent: molecule; product; bond dissociation enthalpy (kcal/mol)
isopropyl: CC(C)COC(=N)CC(=O)O; CC(C)COC(=N)[CH]C(=O)O + [H]; 90.5
cyclopropyl: N=C(CC(=O)O)OCC1CC1; N=C([CH]C(=O)O)OCC1CC1 + [H]; 90.5
H: COC(=N)CC(=O)O; COC(=N)[CH]C(=O)O + [H]; 90.6
amino: N=C(CC(=O)O)OCN; N=C([CH]C(=O)O)OCN + [H]; 90.6
silyl: N=C(CC(=O)O)OC[SiH3]; N=C([CH]C(=O)O)OC[SiH3] + [H]; 90.7
4-(trifluoromethyl)phenyl: N=C(CC(=O)O)OCc1ccc(C(F)(F)F)cc1; N=C([CH]C(=O)O)OCc1ccc(C(F)(F)F)cc1 + [H]; 90.8
2-oxopropyl: CC(=O)CCOC(=N)CC(=O)O; CC(=O)CCOC(=N)[CH]C(=O)O + [H]; 90.9
cyano: N#CCOC(=N)CC(=O)O; N#CCOC(=N)[CH]C(=O)O + [H]; 91.2